Proton affinities (computed, gas phase, 298.15 K, ±0.6 kcal/mol)

C=CC=C(C(=O)C(F)F)c1ccc(Cl)cc1

ion formed	atom	proton affinity (kcal/mol)
C=CC=C(C(=[OH+])C(F)F)c1ccc(Cl)cc1	O	201.8

C=CC=C(C(=O)C(F)F)c1ccco1

ion formed	atom	proton affinity (kcal/mol)
C=CC=C(C(=[OH+])C(F)F)c1ccco1	O	200.9

C=CC=C(C(=O)C(N)=O)C(C)(C)C

ion formed	atom	proton affinity (kcal/mol)
C=CC=C(C(=O)C(N)=[OH+])C(C)(C)C	O	207.0
C=CC=C(C(=[OH+])C(N)=O)C(C)(C)C	O	203.4

C=CC=C(C(=O)C(N)=O)c1ccncc1

ion formed	atom	proton affinity (kcal/mol)
C=CC=C(C(=O)C(N)=O)c1cc[nH+]cc1	N	229.5
C=CC=C(C(=O)C(N)=[OH+])c1ccncc1	O	209.2
C=CC=C(C(=[OH+])C(N)=O)c1ccncc1	O	205.5

C=CC=C(C(=O)C1CC1)[Si](C)(C)C

ion formed	atom	proton affinity (kcal/mol)
C=CC=C(C(=[OH+])C1CC1)[Si](C)(C)C	O	215.4

C=CC=C(C(=O)C1CCC1)C1CO1

ion formed	atom	proton affinity (kcal/mol)
C=CC=C(C(=[OH+])C1CCC1)C1CO1	O	217.7

C=CC=C(C(=O)C1CCC1)S(C)(=O)=O

ion formed	atom	proton affinity (kcal/mol)
C=CC=C(C(=[OH+])C1CCC1)S(C)(=O)=O	O	212.4

C=CC=C(C(=O)C=C)C1CO1

ion formed	atom	proton affinity (kcal/mol)
C=CC=C(C(=[OH+])C=C)C1CO1	O	208.4

C=CC=C(C(=O)C=O)S(C)(=O)=O

ion formed	atom	proton affinity (kcal/mol)
C=CC=C(C(=[OH+])C=O)S(C)(=O)=O	O	200.3
C=CC=C(C(=O)C=O)S(C)(=O)=[OH+]	O	196.5

C=CC=C(C(=O)CC#N)C(F)F

ion formed	atom	proton affinity (kcal/mol)
C=CC=C(C(=[OH+])CC#N)C(F)F	O	194.7
C=CC=C(C(=O)CC#[NH+])C(F)F	N	192.8

C=CC=C(C(=O)CC(C)=O)C1CCC1

ion formed	atom	proton affinity (kcal/mol)
C=CC=C(C(=[OH+])CC(C)=O)C1CCC1	O	217.6

C=CC=C(C(=O)CCO)S(C)(=O)=O

ion formed	atom	proton affinity (kcal/mol)
C=CC=C(C(=O)CCO)S(C)(=O)=[OH+]	O	208.6
C=CC=C(C(=[OH+])CCO)S(C)(=O)=O	O	207.5